## Computed electron affinities of radicals (isolated molecules, 298.15 K, ±2 kJ/mol)

radical: anion; electron affinity (kJ/mol)
N#C[CH]C=CC=CC=O: N#C[CH-]C=CC=CC=O; 259